Effects of one substituent (computed, isolated molecules, 298.15 K, from a machine-learned potential, ±1.9 kJ/mol)

Bond dissociation enthalpy:

substituent,molecule,product,bond dissociation enthalpy (kJ/mol)
acetamido,3-acetamidopyridine (CC(=O)Nc1cccnc1),CC(=O)Nc1[c]nccc1 + [H],443
acetyl,3-acetylpyridine (CC(=O)c1cccnc1),CC(=O)c1[c]nccc1 + [H],444
isopropyl,3-isopropylpyridine (CC(C)c1cccnc1),CC(C)c1[c]nccc1 + [H],445
benzyl,3-benzylpyridine (c1ccc(Cc2cccnc2)cc1),[c]1ncccc1Cc1ccccc1 + [H],447
hydroxymethyl,3-hydroxymethylpyridine (OCc1cccnc1),OCc1[c]nccc1 + [H],447

substituent,molecule,product,bond dissociation enthalpy (kJ/mol)
amino,CC(C)(CN)[N+](=O)[O-],CC(C)([CH]N)[N+](=O)[O-] + [H],379
formyl,CC(C)(CC=O)[N+](=O)[O-],CC(C)([CH]C=O)[N+](=O)[O-] + [H],390
mercapto,CC(C)(CS)[N+](=O)[O-],CC(C)([CH]S)[N+](=O)[O-] + [H],395
carboxy,CC(C)(CC(=O)O)[N+](=O)[O-],CC(C)([CH]C(=O)O)[N+](=O)[O-] + [H],404
bromo,CC(C)(CBr)[N+](=O)[O-],CC(C)([CH]Br)[N+](=O)[O-] + [H],415

Proton affinity:

substituent,molecule,product,proton affinity (kJ/mol)
fluoro,O=C(F)CF,[OH+]=C(F)CF,693
methyl,CCC(=O)F,CCC(=[OH+])F,732
propynyl,CC#CCC(=O)F,CC#CCC(=[OH+])F,756
propargyl,C#CCCC(=O)F,C#CCCC(=[OH+])F,760
trimethylsilyl,C[Si](C)(C)CC(=O)F,C[Si](C)(C)CC(=[OH+])F,795